Tautomeric equilibria (computed, isolated molecules, 298.15 K, machine-learned potential, ±4 kJ/mol)

tautomer A: tautomer B | ΔH (A to B) (kJ/mol) | ΔG (A to B) (kJ/mol) | B at equilibrium (%)
- C=C(O)NC(N)c1ccn(C(=O)OC(CO)COC)c1C(=N)O: COCC(CO)OC(=O)n1ccc(C(N)NC(C)=O)c1C(N)=O | -195.4 | -193.7 | >99
- COCC(CO)OC(=O)n1ccc(C(N)N=C(C)O)c1C(N)=O: COCC(CO)OC(=O)n1ccc(C(N)NC(C)=O)c1C(N)=O | -79.1 | -78.7 | >99
- C=C(O)NC(N)c1ccn(C(=O)OC(CO)COC)c1C(N)=O: COCC(CO)OC(=O)n1ccc(C(N)NC(C)=O)c1C(N)=O | -124.4 | -124.8 | >99
- COCC(CO)OC(=O)n1ccc(C(N)NC(C)=O)c1C(=N)O: COCC(CO)OC(=O)n1ccc(C(N)NC(C)=O)c1C(N)=O | -94.4 | -91.0 | >99
- COCC(c1ccno1)N1C=NC2CCN=C21: COCC(c1ccno1)n1cnc2c1NCC2 | 1.6 | 1.0 | 40